A relaxed molecule: calculated positions (Å); atoms in the order of the SMILES, hydrogens last

# O=C1NC(=O)[C@H](c2ccc(Cl)cc2)[C@H]1C(F)(F)F

Double bonds: O1=C2, C4=O5
Aromatic bonds: C7:C8, C7:C13, C8:C9, C9:C10, C10:C12, C12:C13

C6 [C@H]: H20, C7, C14 anticlockwise seen from C4

atom	x (Å)	y (Å)	z (Å)
O1	-3.383	1.978	-0.140
C2	-2.364	1.515	0.293
N3	-1.569	2.085	1.267
C4	-0.444	1.354	1.614
O5	0.380	1.697	2.416
C6	-0.470	0.056	0.812
C7	0.831	-0.239	0.112
C8	1.583	0.783	-0.466
C9	2.750	0.500	-1.161
C10	3.166	-0.820	-1.276
Cl11	4.621	-1.180	-2.139
C12	2.437	-1.853	-0.705
C13	1.271	-1.554	-0.011
C14	-1.677	0.218	-0.134
C15	-2.628	-0.954	-0.074
F16	-3.614	-0.850	-0.955
F17	-1.976	-2.097	-0.327
F18	-3.171	-1.073	1.145
H19	-1.797	2.966	1.700
H20	-0.673	-0.737	1.535
H21	1.273	1.815	-0.364
H22	3.338	1.290	-1.603
H23	2.780	-2.872	-0.800
H24	0.697	-2.355	0.433
H25	-1.359	0.325	-1.172